Calculated positions (Å), relaxed positions (Å), forces (meV/Å, ±9) and work on the way back, half of force times distance (meV), distorted molecules. Atoms in the order of the SMILES, hydrogens last

## C=CCCC1CCC1

atom x y z x0 y0 z0 Fx Fy Fz work
C1 0.365 2.396 1.844 0.301 2.453 1.837 -1486 -514 1312 28
C2 -0.052 2.391 0.592 -0.020 2.409 0.545 3829 2542 -1096 110
C3 -1.002 1.544 0.002 -1.092 1.546 -0.042 -5743 -1192 -1581 292
C4 -0.582 0.484 -1.019 -0.544 0.545 -1.063 4106 3146 -581 187
C5 0.384 -0.526 -0.476 0.341 -0.503 -0.426 -2482 747 2330 120
C6 -0.389 -1.499 0.555 -0.309 -1.521 0.540 1983 -865 -1033 97
C7 0.619 -2.554 -0.008 0.628 -2.602 -0.042 -2298 -2781 -1379 80
C8 0.785 -1.747 -1.267 0.827 -1.697 -1.279 4561 1668 349 135
H9 1.107 3.070 2.215 1.091 3.094 2.201 299 157 97 -1
H10 -0.251 1.822 2.565 -0.223 1.848 2.566 810 198 -236 14
H11 0.541 3.081 -0.108 0.534 3.027 -0.155 -944 -1021 763 13
H12 -1.830 2.208 -0.561 -1.836 2.181 -0.532 1696 -1194 1094 27
H13 -1.624 1.022 0.784 -1.606 1.008 0.757 633 422 -388 8
H14 -0.042 1.064 -1.830 0.012 1.080 -1.839 -99 -288 630 -8
H15 -1.336 0.114 -1.596 -1.379 0.046 -1.561 -2580 -1490 -786 92
H16 1.160 0.003 0.130 1.194 -0.031 0.066 -167 -669 -896 37
H17 -1.410 -1.717 0.270 -1.347 -1.707 0.258 -159 134 -144 -3
H18 -0.286 -1.392 1.613 -0.261 -1.321 1.608 -164 552 602 16
H19 1.497 -2.649 0.542 1.545 -2.682 0.539 1448 163 1094 30
H20 0.275 -3.624 -0.240 0.221 -3.597 -0.201 201 1345 689 26
H21 0.114 -2.014 -2.009 0.102 -1.932 -2.060 -1352 -349 -1474 31
H22 1.869 -1.609 -1.717 1.819 -1.641 -1.720 -2093 -711 636 63

Sum of the work: 1394 meV. Energy above the relaxed shape: 1418 meV

## CS(=O)(=O)/C=C/OCCO

atom x y z x0 y0 z0 Fx Fy Fz work
C1 -2.200 -2.656 0.187 -2.200 -2.656 0.187 67 26 -45 0
S2 -2.502 -0.916 0.226 -2.502 -0.916 0.226 -317 -116 182 0
O3 -2.826 -0.562 1.578 -2.826 -0.562 1.578 45 3 -76 0
O4 -3.411 -0.618 -0.840 -3.411 -0.618 -0.840 84 39 8 0
C5 -0.963 -0.207 -0.177 -0.963 -0.207 -0.177 584 368 22 0
C6 -0.301 0.449 0.783 -0.301 0.449 0.783 2282 1377 0 0
O7 0.964 1.183 0.645 0.849 1.117 0.658 -4566 -2314 1664 350
C8 1.448 1.134 -0.639 1.448 1.134 -0.639 1107 430 -947 0
C9 2.731 1.913 -0.508 2.731 1.913 -0.508 421 53 -728 0
O10 3.649 1.270 0.349 3.649 1.270 0.349 21 -1 -35 0
H11 -3.161 -3.128 0.382 -3.161 -3.128 0.382 -5 16 5 0
H12 -1.481 -2.911 0.959 -1.481 -2.911 0.959 7 -4 4 0
H13 -1.841 -2.932 -0.801 -1.841 -2.932 -0.801 -1 -3 14 0
H14 -0.664 -0.281 -1.211 -0.664 -0.281 -1.211 18 -7 -4 0
H15 -0.697 0.496 1.789 -0.697 0.496 1.789 218 130 -29 0
H16 1.650 0.108 -0.954 1.650 0.108 -0.954 22 -51 -23 0
H17 0.767 1.610 -1.348 0.767 1.610 -1.348 -29 36 -50 0
H18 2.506 2.925 -0.162 2.506 2.925 -0.162 -41 -33 1 0
H19 3.207 1.982 -1.484 3.207 1.982 -1.484 121 55 21 0
H20 3.240 1.206 1.215 3.240 1.206 1.215 -37 -3 15 0

Sum of the work: 350 meV. Energy above the relaxed shape: 383 meV

## OB(O)c1cc(Oc2ccccc2)[nH]n1

atom x y z x0 y0 z0 Fx Fy Fz work
O1 4.134 0.364 -0.731 4.134 0.364 -0.731 38 15 -15 0
B2 3.858 -0.452 0.320 3.858 -0.452 0.320 -17 -7 13 0
O3 4.870 -0.973 1.065 4.870 -0.973 1.065 3 -4 10 0
C4 2.376 -0.786 0.662 2.376 -0.786 0.662 -34 -38 42 0
C5 1.167 -0.397 0.035 1.167 -0.397 0.035 417 -2331 3187 0
C6 0.191 -1.011 0.782 0.191 -1.011 0.782 69 -8 27 0
O7 -1.154 -1.102 0.701 -1.154 -1.102 0.701 1 -19 11 0
C8 -1.818 -0.116 -0.012 -1.818 -0.116 -0.012 15 24 -2 0
C9 -1.543 1.232 0.178 -1.543 1.232 0.178 -33 -19 -33 0
C10 -2.288 2.172 -0.525 -2.288 2.172 -0.525 32 12 20 0
C11 -3.295 1.769 -1.396 -3.295 1.769 -1.396 -26 -6 -3 0
C12 -3.560 0.415 -1.565 -3.560 0.415 -1.565 14 -34 10 0
C13 -2.818 -0.537 -0.874 -2.818 -0.537 -0.874 -24 39 -12 0
N14 0.804 -1.696 1.770 0.804 -1.696 1.770 7 2 -9 0
N15 2.144 -1.581 1.713 2.144 -1.581 1.713 0 -10 12 0
H16 5.079 0.491 -0.841 5.079 0.491 -0.841 -30 -4 1 0
H17 4.514 -1.526 1.767 4.514 -1.526 1.767 6 0 -1 0
H18 1.051 0.180 -0.758 1.040 0.231 -0.828 -467 2386 -3271 178
H19 -0.762 1.535 0.858 -0.762 1.535 0.858 16 12 17 0
H20 -2.082 3.223 -0.385 -2.082 3.223 -0.385 -1 0 0 0
H21 -3.871 2.506 -1.936 -3.871 2.506 -1.936 7 0 -2 0
H22 -4.342 0.094 -2.238 -4.342 0.094 -2.238 4 4 2 0
H23 -3.004 -1.594 -0.991 -3.004 -1.594 -0.991 -1 -21 -2 0
H24 0.364 -2.261 2.473 0.364 -2.261 2.473 5 5 -2 0

Sum of the work: 178 meV. Energy above the relaxed shape: 162 meV

## CC(C)/C=C/C=C\C=C\c1ccccc1

atom x y z x0 y0 z0 Fx Fy Fz work
C1 -3.589 -0.776 -3.673 -3.558 -0.830 -3.568 8079 8300 4478 136
C2 -2.299 -1.293 -2.972 -2.263 -1.443 -3.040 1185 -5183 -315 421
C3 -1.915 -2.559 -3.890 -1.861 -2.652 -3.884 -582 -3414 4001 155
C4 -0.961 -0.559 -3.014 -1.167 -0.423 -3.029 -4629 2482 -3663 673
C5 -0.459 0.066 -1.983 -0.501 -0.022 -1.935 77 -1961 4911 203
C6 0.553 1.032 -2.007 0.549 0.976 -1.969 -711 -3514 13555 357
C7 1.357 1.379 -0.849 1.265 1.422 -0.914 -1781 2158 -4613 278
C8 1.121 0.996 0.497 1.125 0.981 0.455 1082 -71 -545 14
C9 1.842 1.483 1.560 1.876 1.476 1.458 151 743 -2683 137
C10 1.793 0.922 2.907 1.814 1.092 2.866 3683 4308 -1034 426
C11 2.801 1.619 3.591 2.751 1.630 3.755 -13791 -14264 9573 1051
C12 2.616 1.189 5.088 2.745 1.288 5.102 7936 5459 -862 776
C13 1.814 0.318 5.670 1.795 0.400 5.590 -1976 663 -3828 199
C14 0.816 -0.093 4.764 0.848 -0.137 4.719 -3218 -6047 4304 -15
C15 0.855 0.040 3.476 0.856 0.204 3.375 3410 3445 -1900 380
H16 -3.351 -0.610 -4.646 -3.424 -0.481 -4.594 296 973 -2716 -19
H17 -3.795 0.133 -2.998 -3.867 0.020 -2.961 -400 -671 -1833 18
H18 -4.241 -1.388 -3.528 -4.362 -1.566 -3.568 -7549 -7121 1343 1064
H19 -2.469 -1.868 -1.878 -2.427 -1.774 -2.012 201 2055 -2633 277
H20 -2.616 -3.500 -3.759 -2.662 -3.391 -3.905 641 1948 -26 93
H21 -0.991 -2.989 -3.421 -0.963 -3.125 -3.490 -401 404 -833 -4
H22 -1.816 -2.525 -4.926 -1.659 -2.348 -4.913 354 1083 -1752 112
H23 -0.953 0.038 -4.025 -0.906 0.014 -3.991 845 -1411 1454 62
H24 -0.754 -0.428 -0.917 -0.765 -0.462 -0.980 557 1382 -2444 50
H25 0.803 1.309 -2.815 0.767 1.398 -2.944 3512 4247 -10731 818
H26 1.966 2.256 -1.219 2.017 2.181 -1.094 79 -1044 1418 130
H27 0.459 0.124 0.436 0.388 0.217 0.669 154 268 1299 158
H28 2.649 2.478 1.303 2.617 2.232 1.213 -2566 -3273 911 403
H29 3.403 2.210 3.420 3.494 2.321 3.379 10353 10320 -3706 1120
H30 3.580 1.777 5.762 3.481 1.715 5.768 -3048 -1900 -1550 205
H31 1.700 0.132 6.646 1.786 0.129 6.636 98 -620 3388 -12
H32 0.039 -0.986 5.130 0.100 -0.824 5.090 1759 2661 -572 281
H33 0.334 -0.193 2.673 0.109 -0.218 2.719 -3802 -2406 -2402 403

Sum of the work: 10350 meV. Energy above the relaxed shape: 10347 meV